Geometry, computed (gas phase, Å, at the energy minimum)

42
C16H23N3
H -3.6924 -2.2424 0.0985
C -1.1154 0.1040 -0.1596
C -2.1460 1.4961 -1.8149
C 0.1157 -0.7226 0.1991
C -2.4394 -0.5403 0.2635
N -1.1503 0.4538 -1.5745
H 2.9206 1.8514 -0.4895
C 3.0504 0.9236 1.4370
C -3.5544 0.4782 -0.0064
H -0.2354 0.7981 -1.8414
H -1.0338 1.0219 0.4523
H 3.3956 0.1377 3.3863
H -0.9849 -2.3181 -2.2113
C 3.4728 1.7994 0.4366
C 5.3010 2.4925 1.8526
H 1.0279 -1.3253 -1.6428
H -3.0268 -1.7278 -1.4364
H 4.9357 3.2572 -0.1216
H -0.1032 -3.6868 -1.5633
H 1.3175 -2.3866 -0.2844
H -3.4197 1.3342 0.6609
C 4.8745 1.6190 2.8451
H -2.1083 1.7800 -2.8664
C 3.7483 0.8304 2.6353
H 6.1796 3.1022 2.0091
H -4.5266 0.0397 0.2278
C 4.5988 2.5797 0.6504
H -2.1947 -3.9211 -0.5801
H -1.3425 -3.0960 0.7021
C -3.5278 0.9757 -1.4514
H -4.2652 1.7685 -1.5867
H 5.4177 1.5481 3.7764
N 1.2496 0.2099 0.2831
C -1.7147 -2.9760 -0.3198
H -0.0401 -1.1598 1.1886
C -2.7796 -1.8832 -0.3845
H -1.9360 2.3962 -1.2150
N 1.9147 0.0591 1.3230
C 0.5431 -1.8059 -0.7909
C -0.5634 -2.7342 -1.2957
H -2.3716 -0.6994 1.3451
H -3.7914 0.1690 -2.1364

Structure: c1ccc(/N=N/[C@@H]2CCCC[C@@H]3CCCN[C@@H]32)cc1